Proton affinities, calculated (gas phase, 298.15 K, machine-learned potential, ±2 kJ/mol)

CS(=O)C1CCN1

ion formed: atom; proton affinity (kJ/mol)
CS(=O)C1CC[NH2+]1: N; 939
CS(=[OH+])C1CCN1: O; 929

Cn1cnc2c1CCO2

Cn1c[nH+]c2c1CCO2: N; 969
Cn1cnc2c1CC[OH+]2: O; 805

Nc1ccncc1Br

Nc1cc[nH+]cc1Br: N; 962
[NH3+]c1ccncc1Br: N; 829

c1cnc2occc2c1

c1c[nH+]c2occc2c1: N; 918

O=C(C[N+](=O)[O-])OCO

O=[N+]([O-])CC(=[OH+])OCO: O; 797
O=C(C[N+](=O)[O-])OC[OH2+]: O; 750

NC(=O)CC(=O)CBr

NC(=[OH+])CC(=O)CBr: O; 885

C=CC1COC(CC)C1

C=CC1C[OH+]C(CC)C1: O; 847

CC(=O)Oc1nccs1

CC(=O)Oc1[nH+]ccs1: N; 924

ON1C=CNC=C1

O[NH+]1C=CNC=C1: N; 927
ON1C=C[NH2+]C=C1: N; 880

NCC=NCC=O

NCC=[NH+]CC=O: N; 952
[NH3+]CC=NCC=O: N; 934

O=CCCc1cccs1

[OH+]=CCCc1cccs1: O; 816

CCCNC(=O)CCl

CCCNC(=[OH+])CCl: O; 873